## Calculated bond strengths (gas phase, 298.15 K, from a machine-learned potential, ±0.5 kcal/mol)

### CC(N)C(=O)NCC(F)(F)F

bond: radicals formed; bond dissociation enthalpy (kcal/mol)
C-C: [CH3] + N[CH]C(=O)NCC(F)(F)F; 78.5
C-N: C[CH]C(=O)NCC(F)(F)F + [NH2]; 82.7
C-H: C[C](N)C(=O)NCC(F)(F)F + [H]; 82.8
C-C: C[CH]N + O=[C]NCC(F)(F)F; 84.6
C-C: [CH2]NC(=O)C(C)N + F[C](F)F; 92.7
C-H: CC(N)C(=O)N[CH]C(F)(F)F + [H]; 94.2
C-N: CC(N)[C]=O + [NH]CC(F)(F)F; 99.2
C-N: CC(N)C([NH])=O + [CH2]C(F)(F)F; 99.5
N-H: CC([NH])C(=O)NCC(F)(F)F + [H]; 100.7
C-H: [CH2]C(N)C(=O)NCC(F)(F)F + [H]; 102.3
N-H: CC(N)C(=O)[N]CC(F)(F)F + [H]; 112.3
C-F: CC(N)C(=O)NC[C](F)F + [F]; 128.0

### CC(N)C(=O)NCCO

C-C: [CH3] + N[CH]C(=O)NCCO; 78.6
C-C: [CH2]NC(=O)C(C)N + [CH2]O; 82.3
C-N: C[CH]C(=O)NCCO + [NH2]; 82.6
C-C: C[CH]N + O=[C]NCCO; 84.2
C-H: C[C](N)C(=O)NCCO + [H]; 84.8
C-H: CC(N)C(=O)NC[CH]O + [H]; 92.6
C-H: CC(N)C(=O)N[CH]CO + [H]; 94.1
C-O: [CH2]CNC(=O)C(C)N + [OH]; 97.3
C-N: CC(N)[C]=O + [NH]CCO; 98.8
N-H: CC([NH])C(=O)NCCO + [H]; 100.6
C-N: CC(N)C([NH])=O + [CH2]CO; 100.7
C-H: [CH2]C(N)C(=O)NCCO + [H]; 102.4
O-H: CC(N)C(=O)NCC[O] + [H]; 106.7
N-H: CC(N)C(=O)[N]CCO + [H]; 110.6

### CC(N)C(=O)NCCc1ccccc1

C-C: [CH2]NC(=O)C(C)N + [CH2]c1ccccc1; 72.3
C-C: [CH3] + N[CH]C(=O)NCCc1ccccc1; 74.2
C-N: C[CH]C(=O)NCCc1ccccc1 + [NH2]; 82.5
C-C: C[CH]N + O=[C]NCCc1ccccc1; 83.3
C-H: C[C](N)C(=O)NCCc1ccccc1 + [H]; 83.7
C-H: CC(N)C(=O)NC[CH]c1ccccc1 + [H]; 90.9
C-H: CC(N)C(=O)N[CH]Cc1ccccc1 + [H]; 93.6
C-N: CC(N)[C]=O + [NH]CCc1ccccc1; 99.5
C-N: CC(N)C([NH])=O + [CH2]Cc1ccccc1; 100.1
N-H: CC([NH])C(=O)NCCc1ccccc1 + [H]; 100.8
C-H: [CH2]C(N)C(=O)NCCc1ccccc1 + [H]; 102.1
C-C: [CH2]CNC(=O)C(C)N + [c]1ccccc1; 104.9
N-H: CC(N)C(=O)[N]CCc1ccccc1 + [H]; 110.8
C-H: CC(N)C(=O)NCCc1c[c]ccc1 + [H]; 112.3
C-H: CC(N)C(=O)NCCc1[c]cccc1 + [H]; 112.4
C-H: CC(N)C(=O)NCCc1cc[c]cc1 + [H]; 112.9

### CC(N)C(=O)NCN

C-C: [CH3] + N[CH]C(=O)NCN; 78.1
C-N: C[CH]C(=O)NCN + [NH2]; 82.3
C-N: [CH2]NC(=O)C(C)N + [NH2]; 82.4
C-C: C[CH]N + NCN[C]=O; 82.7
C-H: C[C](N)C(=O)NCN + [H]; 85.0
C-H: CC(N)C(=O)N[CH]N + [H]; 93.5
C-N: CC(N)C([NH])=O + [CH2]N; 94.4
C-N: CC(N)[C]=O + [NH]CN; 98.3
N-H: CC([NH])C(=O)NCN + [H]; 100.5
N-H: CC(N)C(=O)NC[NH] + [H]; 102.2
C-H: [CH2]C(N)C(=O)NCN + [H]; 102.3
N-H: CC(N)C(=O)[N]CN + [H]; 109.8